Electron affinities of radicals (computed, isolated molecules, 298.15 K, ±2 kJ/mol):

radical	anion	electron affinity (kJ/mol)
[CH2]C(=O)CC(=O)C=CCS(C)(=O)=O	[CH2-]C(=O)CC(=O)C=CCS(C)(=O)=O	264
CC(=O)[CH]C(=O)C=CCS(C)(=O)=O	CC(=O)[CH-]C(=O)C=CCS(C)(=O)=O	330
CC(=O)CC(=O)C=C[CH]S(C)(=O)=O	CC(=O)CC(=O)C=C[CH-]S(C)(=O)=O	300
[CH2]S(=O)(=O)CC=CC(=O)CC(C)=O	[CH2-]S(=O)(=O)CC=CC(=O)CC(C)=O	265
[O]Cc1nc(Cl)c[nH]1	[O-]Cc1nc(Cl)c[nH]1	269
OCC1=NC(Cl)=C[N]1	OCc1nc(Cl)c[n-]1	297
[CH2]C(=O)c1cnc(S(C)(=O)=O)nc1	[CH2-]C(=O)c1cnc(S(C)(=O)=O)nc1	281
[CH2]S(=O)(=O)c1ncc(C(C)=O)cn1	[CH2-]S(=O)(=O)c1ncc(C(C)=O)cn1	245